**Calculated proton affinities (gas phase, 298.15 K, from a machine-learned potential, ±1.9 kJ/mol)**

COOC[SiH3]

ion formed	atom	proton affinity (kJ/mol)
CO[OH+]C[SiH3]	O	766

C=CN(C)CCCO

ion formed	atom	proton affinity (kJ/mol)
C=C[NH+](C)CCCO	N	965

OCCC1C=CCCC1

ion formed	atom	proton affinity (kJ/mol)
[OH2+]CCC1C=CCCC1	O	834

CCN=CCS

ion formed	atom	proton affinity (kJ/mol)
CC[NH+]=CCS	N	928

CCC1CCN(O)C1

ion formed	atom	proton affinity (kJ/mol)
CCC1CC[NH+](O)C1	N	919
CCC1CCN([OH2+])C1	O	787

C=CC12CNCC1SC2

ion formed	atom	proton affinity (kJ/mol)
C=CC12C[NH2+]CC1SC2	N	945
C=CC12CNCC1[SH+]C2	S	856

CSC1CCCC(F)C1

ion formed	atom	proton affinity (kJ/mol)
C[SH+]C1CCCC(F)C1	S	854

O=C(CBr)NCBr

ion formed	atom	proton affinity (kJ/mol)
[OH+]=C(CBr)NCBr	O	837

OCCSc1ncns1

ion formed	atom	proton affinity (kJ/mol)
OCCSc1[nH+]cns1	N	920
OCCSc1nc[nH+]s1	N	876
OCC[SH+]c1ncns1	S	789

O=P(O)(O)C=CCO

ion formed	atom	proton affinity (kJ/mol)
OCC=CP(O)(O)=[OH+]	O	889
O=P(O)([OH2+])C=CCO	O	735

COCC1CNC1=O

ion formed	atom	proton affinity (kJ/mol)
COCC1CNC1=[OH+]	O	891

CC(C)c1csc(N)n1

ion formed	atom	proton affinity (kJ/mol)
CC(C)c1csc(N)[nH+]1	N	949
CC(C)c1csc([NH3+])n1	N	846